**Bond strengths of CC(C)c1ccc(C=O)o1 (calculated, isolated molecules, 298.15 K, from a machine-learned potential, ±2 kJ/mol)**

bond	radicals formed	bond dissociation enthalpy (kJ/mol)
C-H	CC(C)c1c[c]c(C=O)o1 + hydrogen atom, [H]	502.6
C-H	CC(C)c1[c]cc(C=O)o1 + hydrogen atom, [H]	502.0
C-C	isopropyl radical, C[CH]C + O=Cc1cc[c]o1	464.5
C-C	CC(C)c1cc[c]o1 + formyl radical, [CH]=O	446.1
C-H	[CH2]C(C)c1ccc(C=O)o1 + hydrogen atom, [H]	427.5
C-H	CC(C)c1ccc([C]=O)o1 + hydrogen atom, [H]	379.9
C-H	C[C](C)c1ccc(C=O)o1 + hydrogen atom, [H]	338.8
C-C	methyl radical, [CH3] + C[CH]c1ccc(C=O)o1	302.6